Calculated proton affinities (isolated molecules, 298.15 K, ±0.6 kcal/mol)

CSC1CCC(N)C1:

{"ion_formed": "CSC1CCC([NH3+])C1", "atom": "N", "proton_affinity_kcal_per_mol": 229.3}
{"ion_formed": "C[SH+]C1CCC(N)C1", "atom": "S", "proton_affinity_kcal_per_mol": 208.3}

CSC1CCC([Si](C)(C)C)C1:

{"ion_formed": "C[SH+]C1CCC([Si](C)(C)C)C1", "atom": "S", "proton_affinity_kcal_per_mol": 208.1}

C[Si](C)(C)C1CCC(c2ccc(C#N)cc2)C1:

{"ion_formed": "C[Si](C)(C)C1CCC(c2ccc(C#[NH+])cc2)C1", "atom": "N", "proton_affinity_kcal_per_mol": 199.4}

Cc1ccc(C2CCC(CO)C2)cc1:

{"ion_formed": "Cc1ccc(C2CCC(C[OH2+])C2)cc1", "atom": "O", "proton_affinity_kcal_per_mol": 191.7}